Reaction energies (calculated, gas phase, 298.15 K, ±0.6 kcal/mol)

{"reaction": "ClCN1C=CNC=C1 + chlorine (ClCl) → ClC(Cl)N1C=CNC=C1 + hydrogen chloride (Cl)", "type": "chlorination of a saturated carbon", "delta_h_kcal_per_mol": -25.3, "delta_g_kcal_per_mol": -24.6}
{"reaction": "ClCN1C=CNC=C1 + hydrogen chloride (Cl) → ClCN1C=CNCC1Cl", "type": "addition of hydrogen chloride to the C=C bond", "delta_h_kcal_per_mol": -13.7, "delta_g_kcal_per_mol": -2.5}
{"reaction": "COC1(C(N)=O)CC1 + chlorine (ClCl) → COC1(C(N)=O)CC1Cl + hydrogen chloride (Cl)", "type": "chlorination of a saturated carbon", "delta_h_kcal_per_mol": -25.8, "delta_g_kcal_per_mol": -25.5}
{"reaction": "COC1(C(N)=O)CC1 + water (O) → COC1(C(=O)O)CC1 + ammonia (N)", "type": "hydrolysis of the C(=O)-N bond", "delta_h_kcal_per_mol": 4.0, "delta_g_kcal_per_mol": 4.0}
{"reaction": "Cc1cscc1C1CC1 + chlorine (ClCl) → ClCc1cscc1C1CC1 + hydrogen chloride (Cl)", "type": "chlorination of a saturated carbon", "delta_h_kcal_per_mol": -27.1, "delta_g_kcal_per_mol": -26.4}
{"reaction": "Cc1cscc1C1CC1 + chlorine (ClCl) → Cc1csc(Cl)c1C1CC1 + hydrogen chloride (Cl)", "type": "chlorination of the aromatic ring", "delta_h_kcal_per_mol": -25.4, "delta_g_kcal_per_mol": -24.8}
{"reaction": "CC(C)C1CCCCO1 + methane (C) → CC1CCCCO1 + propane (CCC)", "type": "exchange of groups with methane", "delta_h_kcal_per_mol": 3.5, "delta_g_kcal_per_mol": 1.8}
{"reaction": "CC(C)C1CCCCO1 + chlorine (ClCl) → CC(C)C1CC(Cl)CCO1 + hydrogen chloride (Cl)", "type": "chlorination of a saturated carbon", "delta_h_kcal_per_mol": -32.0, "delta_g_kcal_per_mol": -31.5}